Calculated positions (Å), displacements from the relaxed shape (Å), forces (kcal/mol/Å, ±0.2) and work on the way back, half of force times distance (kcal/mol), distorted molecules. Atoms in the order of the SMILES, hydrogens last

# O[C@@H]1CC[C@@H](OC(F)(F)F)CC1

atom x y z dx dy dz Fx Fy Fz work
O1 -1.117 2.521 0.800 -0.048 0.052 0.067 11.5 -184.7 41.0 3.7
C2 0.197 1.792 0.800 0.094 0.096 -0.190 -71.1 -15.2 206.3 23.7
C3 0.998 1.396 -0.303 0.098 -0.060 -0.015 -76.7 103.5 -83.5 6.2
C4 0.028 0.561 -1.146 -0.080 -0.069 0.151 87.4 89.4 -160.6 18.7
C5 -0.386 -0.707 -0.585 -0.020 -0.030 0.105 2.7 -18.1 -149.6 7.6
O6 0.738 -1.488 -0.462 -0.094 -0.035 -0.081 87.0 92.5 34.3 7.1
C7 0.802 -2.678 -0.764 0.022 0.066 -0.071 -8.6 -128.8 3.9 4.5
F8 0.550 -2.996 -2.007 -0.079 -0.040 0.002 25.9 13.5 -66.4 1.4
F9 1.879 -3.343 -0.321 -0.032 -0.026 -0.006 42.7 32.3 -19.8 1.0
F10 -0.107 -3.372 -0.174 0.126 0.016 -0.080 -95.5 -42.2 62.5 8.9
C11 -1.068 -0.531 0.558 0.088 -0.083 -0.028 -86.8 61.9 166.1 8.7
C12 -0.381 0.352 1.658 -0.013 -0.032 0.066 66.0 -6.6 -87.4 3.2
H13 -1.001 3.282 0.431 -0.203 -0.040 0.041 25.0 167.1 -81.2 7.5
H14 0.725 2.374 1.614 -0.007 0.155 -0.102 0.9 -16.9 -23.3 0.1
H15 1.272 2.481 -0.781 0.089 0.067 -0.052 -8.5 -61.5 4.4 2.6
H16 1.882 0.969 -0.044 0.057 0.031 -0.014 51.9 -35.1 20.1 -0.8
H17 0.724 0.504 -2.211 0.015 0.082 -0.029 -37.9 -26.2 59.2 2.2
H18 -0.741 1.191 -1.760 0.036 0.007 -0.147 13.2 -23.9 52.4 3.7
H19 -1.029 -1.074 -1.391 -0.075 0.164 0.025 -1.0 -19.0 4.9 1.5
H20 -1.560 -1.329 1.035 -0.121 0.077 0.015 6.9 -45.1 11.1 2.1
H21 -1.954 0.019 0.412 0.118 -0.059 0.098 -25.9 25.0 -28.6 3.7
H22 0.491 -0.324 1.865 -0.015 -0.147 -0.065 -8.6 28.7 20.3 2.7
H23 -1.066 0.538 2.452 -0.082 -0.057 -0.014 -0.6 9.4 13.7 0.3

Sum of the work: 120.3 kcal/mol. Energy above the relaxed shape: 122.8 kcal/mol

# ClC[C@H]1C=CCC[C@@H]1c1ccccc1

atom x y z dx dy dz Fx Fy Fz work
Cl1 0.455 2.947 -1.311 -0.197 -0.059 -0.021 11.7 8.6 -27.2 1.1
C2 0.303 2.309 0.283 -0.101 -0.011 -0.063 108.3 82.8 92.2 8.8
C3 -0.629 1.269 0.396 0.067 -0.003 0.019 -11.5 -142.4 73.6 -0.5
C4 -1.874 1.744 0.096 0.154 -0.114 0.100 -177.9 -108.1 -111.4 13.1
C5 -2.900 1.079 -0.713 0.032 -0.140 0.034 36.9 126.1 66.1 7.1
C6 -2.667 -0.230 -1.253 0.064 -0.056 0.011 -57.4 -19.5 -48.3 1.6
C7 -1.600 -0.981 -0.645 -0.015 -0.105 -0.097 28.5 44.6 65.8 5.7
C8 -0.439 -0.106 -0.429 -0.080 -0.143 0.040 101.7 95.5 -61.5 12.1
C9 0.829 -0.717 -0.055 -0.034 -0.041 -0.106 57.9 -25.4 17.4 1.4
C10 0.974 -1.324 1.206 0.118 -0.019 -0.093 -294.9 102.9 -32.8 16.9
C11 1.814 -1.907 1.868 -0.173 0.046 0.090 277.6 -80.6 -44.5 27.9
C12 3.157 -2.017 0.980 0.007 -0.032 -0.034 -17.4 40.6 -23.4 0.3
C13 3.124 -1.377 -0.361 -0.047 -0.014 -0.133 -150.0 -36.1 185.7 8.6
C14 1.994 -0.694 -0.835 -0.041 0.020 -0.132 -44.7 -156.0 243.4 16.7
H15 1.368 1.861 0.744 0.011 -0.036 0.094 -54.9 41.4 -32.9 2.6
H16 -0.099 3.427 1.027 -0.256 0.267 0.036 30.8 -85.5 -44.9 16.2
H17 -0.588 0.878 1.484 0.154 -0.079 0.055 -0.6 20.4 -24.8 1.5
H18 -2.174 2.666 0.228 0.064 -0.196 -0.118 -20.8 110.1 31.0 13.3
H19 -3.804 1.854 -0.950 0.054 0.132 0.048 47.8 -59.7 7.7 2.5
H20 -2.666 -0.193 -2.339 -0.135 -0.059 0.000 28.0 10.8 -13.4 2.2
H21 -3.515 -0.863 -1.286 0.139 -0.117 -0.136 -38.5 -13.1 22.5 3.4
H22 -1.685 -1.094 0.421 0.215 0.052 -0.042 -43.1 -20.7 18.9 5.6
H23 -1.417 -1.933 -0.989 -0.095 -0.131 0.071 17.1 -42.3 -31.0 -0.9
H24 -0.005 0.409 -1.311 0.134 0.022 0.170 -30.1 -11.2 -20.0 3.8
H25 -0.245 -1.252 1.909 -0.203 0.038 0.006 76.0 -4.4 -46.1 7.9
H26 1.840 -2.479 2.683 -0.122 -0.045 -0.063 -10.8 -33.7 77.2 1.0
H27 4.217 -2.320 1.337 0.186 0.169 -0.050 -51.5 2.9 -8.2 4.3
H28 3.915 -1.353 -0.853 -0.156 0.028 -0.026 161.7 2.6 -98.9 11.3
H29 2.107 -0.190 -1.561 0.049 0.033 0.107 20.1 149.4 -232.6 9.5

Sum of the work: 205.1 kcal/mol. Energy above the relaxed shape: 220.1 kcal/mol